**Computed reaction thermochemistry (gas phase, 298.15 K, ±0.6 kcal/mol)**

reaction: type | reaction enthalpy (kcal/mol) | Gibbs energy of reaction (kcal/mol)
CC(C)c1cccnn1 + O[N+](=O)[O-] (nitric acid) = CC(C)c1nnccc1[N+](=O)[O-] + O (water): nitration of the aromatic ring with nitric acid | -23.9 | -22.5
CC(C)c1cccnn1 + C (methane) = CC (ethane) + CCc1cccnn1: exchange of groups with methane | 4.1 | 2.9
CCc1ccc(C)nn1 + ClCl (chlorine) = CCc1cc(Cl)c(C)nn1 + Cl (hydrogen chloride): chlorination of the aromatic ring | -29.5 | -28.3
CCc1ccc(C)nn1 + ClCl (chlorine) = Cc1ccc(CCCl)nn1 + Cl (hydrogen chloride): chlorination of a saturated carbon | -29.1 | -28.3
CCc1ccc(F)nn1 + ClCl (chlorine) = CCc1nnc(F)cc1Cl + Cl (hydrogen chloride): chlorination of the aromatic ring | -28.2 | -27.4
CCc1ccc(F)nn1 + C (methane) = CC (ethane) + Cc1ccc(F)nn1: exchange of groups with methane | 2.5 | 1.4
CCc1ccc(N)nn1 + O[N+](=O)[O-] (nitric acid) = CCc1nnc(N)cc1[N+](=O)[O-] + O (water): nitration of the aromatic ring with nitric acid | -25.2 | -23.5
CCc1ccc(N)nn1 + ClCl (chlorine) = CCc1nnc(N)cc1Cl + Cl (hydrogen chloride): chlorination of the aromatic ring | -29.2 | -28.4
CN(C)c1cccnn1 + ClCl (chlorine) = CN(C)c1nnccc1Cl + Cl (hydrogen chloride): chlorination of the aromatic ring | -25.6 | -24.4
CN(C)c1cccnn1 + ClCl (chlorine) = CN(C)c1cc(Cl)cnn1 + Cl (hydrogen chloride): chlorination of the aromatic ring | -29.0 | -28.7
COc1ccc(C)nn1 + O[N+](=O)[O-] (nitric acid) = COc1cc([N+](=O)[O-])c(C)nn1 + O (water): nitration of the aromatic ring with nitric acid | -24.5 | -22.7
COc1ccc(C)nn1 + ClCl (chlorine) = COc1cc(Cl)c(C)nn1 + Cl (hydrogen chloride): chlorination of the aromatic ring | -29.0 | -28.1
COc1ccc(O)nn1 + O[N+](=O)[O-] (nitric acid) = COc1nnc(O)cc1[N+](=O)[O-] + O (water): nitration of the aromatic ring with nitric acid | -20.7 | -19.6
COc1ccc(O)nn1 + ClCl (chlorine) = COc1nnc(O)cc1Cl + Cl (hydrogen chloride): chlorination of the aromatic ring | -26.7 | -26.3
CSc1ccc(C)nn1 + O[N+](=O)[O-] (nitric acid) = CSc1nnc(C)cc1[N+](=O)[O-] + O (water): nitration of the aromatic ring with nitric acid | -21.0 | -20.1
CSc1ccc(C)nn1 + O[N+](=O)[O-] (nitric acid) = CSc1cc([N+](=O)[O-])c(C)nn1 + O (water): nitration of the aromatic ring with nitric acid | -24.5 | -22.6